Reaction energies, calculated (gas phase, 298.15 K, from a machine-learned potential, ±0.8 kcal/mol):

| reaction | heat of reaction (kcal/mol) | Gibbs energy of reaction (kcal/mol) |
| --- | --- | --- |
| O=[N+]([O-])CCCCCCc1ccccc1 + ClCl ⇌ O=[N+]([O-])CCCCCCc1ccccc1Cl + Cl | -29.6 | -29.3 |
| O=[N+]([O-])CCCCCCc1ccccc1 + 3 [H][H] ⇌ NCCCCCCc1ccccc1 + 2 O | -101.0 | -98.6 |
| O=[N+]([O-])CCCCCCc1ccccc1 + C ⇌ CCCCc1ccccc1 + CCC[N+](=O)[O-] | 3.2 | -0.7 |
| O=[N+]([O-])CCCCCCc1ccccc1 + C ⇌ CCCCC[N+](=O)[O-] + CCc1ccccc1 | 3.4 | -0.7 |